Computed electron affinities of radicals (gas phase, 298.15 K, ±0.6 kcal/mol)

radical	anion	electron affinity (kcal/mol)
[C]#CCC=C=COc1ccccc1	[C-]#CCC=C=COc1ccccc1	75.6
CN(C)c1cccc(O[CH]S(C)(=O)=O)c1	CN(C)c1cccc(O[CH-]S(C)(=O)=O)c1	49.6
[CH2]S(=O)(=O)COc1cccc(N(C)C)c1	[CH2-]S(=O)(=O)COc1cccc(N(C)C)c1	58.4